Calculated reaction thermochemistry (isolated molecules, 298.15 K, from a machine-learned potential, ±0.6 kcal/mol):

reaction                                                       heat of reaction (kcal/mol)
CCC(O)CC(Cl)[N+](=O)[O-] = CCC(O)C=C[N+](=O)[O-] + Cl          12.7
CCC(O)(Cl)C=C[N+](=O)[O-] + Cl = CCC(O)C=C[N+](=O)[O-] + ClCl  32.7
CCC=CC(O)C=NO + O = CCC=CC(O)C=O + NO                          11.3
CCC1CC=CCC1C(O)C=O = CCC=CC(O)C=O + C=CC=C                     38.8
CN(C)C(O)CC(Cl)CO = CN(C)C(O)C=CCO + Cl                        15.4
CN(C)C(O)(Cl)C=CCO + Cl = CN(C)C(O)C=CCO + ClCl                32.7